Enthalpies of homolysis, calculated (isolated molecules, 298.15 K, from a machine-learned potential, ±2 kJ/mol)

O=C(O)c1cc(O)cc([N+](=O)[O-])c1:

bond  radicals formed                          enthalpy of homolysis (kJ/mol)
C-O   O=[C]c1cc(O)cc([N+](=O)[O-])c1 + [OH]    462
C-C   O=[C]O + O=[N+]([O-])c1c[c]cc(O)c1       444
C-O   O=C(O)c1c[c]cc([N+](=O)[O-])c1 + [OH]    470
O-H   [O]C(=O)c1cc(O)cc([N+](=O)[O-])c1 + [H]  464
C-H   O=C(O)c1[c]c(O)cc([N+](=O)[O-])c1 + [H]  484
O-H   [O]c1cc(C(=O)O)cc([N+](=O)[O-])c1 + [H]  384
C-H   O=C(O)c1cc(O)[c]c([N+](=O)[O-])c1 + [H]  488
C-H   O=C(O)c1[c]c([N+](=O)[O-])cc(O)c1 + [H]  492
C-N   O=C(O)c1c[c]cc(O)c1 + O=[N+][O-]         302

C=CCOc1cccc(C=O)c1:

bond  radicals formed               enthalpy of homolysis (kJ/mol)
C-C   [CH]=C + [CH2]Oc1cccc(C=O)c1  412
C-O   [CH2]C=C + [O]c1cccc(C=O)c1   224
C-O   C=CC[O] + O=Cc1c[c]ccc1       430
C-C   C=CCOc1c[c]ccc1 + [CH]=O      417
C-H   [CH]=CCOc1cccc(C=O)c1 + [H]   467
C-H   C=[C]COc1cccc(C=O)c1 + [H]    457
C-H   C=C[CH]Oc1cccc(C=O)c1 + [H]   345
C-H   C=CCOc1[c]ccc(C=O)c1 + [H]    475
C-H   C=CCOc1c[c]cc(C=O)c1 + [H]    473
C-H   C=CCOc1cc[c]c(C=O)c1 + [H]    479
C-H   C=CCOc1cccc([C]=O)c1 + [H]    382
C-H   C=CCOc1[c]c(C=O)ccc1 + [H]    478